# Calculated electron affinities of radicals (gas phase, 298.15 K, machine-learned potential, ±2 kJ/mol)

radical	anion	electron affinity (kJ/mol)
COOC(=O)[CH]C1CCC1	COOC(=O)[CH-]C1CCC1	186
COOC(=O)[CH]C=O	COOC(=O)[CH-]C=O	299
COOC(=O)[CH]CCO	COOC(=O)[CH-]CCO	225
COOC(=O)CCC[O]	COOC(=O)CCC[O-]	230
COOC(=O)[CH]CN	COOC(=O)[CH-]CN	189
COOC(=O)CC[NH]	COOC(=O)CC[NH-]	113